# Reaction enthalpies from bond strengths, computed (isolated molecules, 298.15 K, bond dissociation enthalpies in kJ/mol, ±2 kJ/mol)

CC(=O)c1cnccc1C(C)(C)C + OO -> CO + CC(C)(C)c1ccncc1C(=O)O; broken C-C in CC(=O)c1cnccc1C(C)(C)C 337, O-O in OO 210; formed C-O in CO 384, C-O in CC(C)(C)c1ccncc1C(=O)O 438; ΔH 547 - 822 = -275 kJ/mol

C=CC=CS(C)=O + O -> CS(=O)C=CO + C=C; broken C-C in C=CC=CS(C)=O 484, O-H in O 496; formed C-O in CS(=O)C=CO 480, C-H in C=C 462; ΔH 980 - 942 = 38 kJ/mol